# Deprotonation enthalpies, calculated (isolated molecules, 298.15 K, ±0.03 eV)

## CN(C)CNS(=O)(=O)c1cccc(C2CC2)c1

ion formed: atom, deprotonation enthalpy (eV)
CN(C)C[N-]S(=O)(=O)c1cccc(C2CC2)c1: N, 14.797

## CC(=O)Oc1ccc(C(C)=O)nc1

[CH2-]C(=O)Oc1ccc(C(C)=O)nc1: C, 15.276
[CH2-]C(=O)c1ccc(OC(C)=O)cn1: C, 15.631

## CCc1c[nH]c2cc(S(C)(=O)=O)ccc12

CCc1c[n-]c2cc(S(C)(=O)=O)ccc12: N, 14.619
[CH2-]S(=O)(=O)c1ccc2c(CC)c[nH]c2c1: C, 15.880